# Bond strengths, calculated (gas phase, 298.15 K, ±0.5 kcal/mol)

## C=CCNS(=O)(=O)CS(C)(=O)=O

bond,radicals formed,bond dissociation enthalpy (kcal/mol)
C-C,[CH]=C (vinyl radical) + [CH2]NS(=O)(=O)CS(C)(=O)=O,95.7
C-N,[CH2]C=C (allyl radical) + CS(=O)(=O)CS([NH])(=O)=O,77.9
N-S,C=CC[NH] + CS(=O)(=O)C[S](=O)=O,79.8
C-S,C=CCN[S](=O)=O + [CH2]S(C)(=O)=O,75.0
C-S,[CH2]S(=O)(=O)NCC=C + C[S](=O)=O,72.1
C-S,C=CCNS(=O)(=O)C[S](=O)=O + [CH3] (methyl radical),74.4
C-H,[CH]=CCNS(=O)(=O)CS(C)(=O)=O + [H] (hydrogen atom),112.2
C-H,C=[C]CNS(=O)(=O)CS(C)(=O)=O + [H] (hydrogen atom),108.6
C-H,C=C[CH]NS(=O)(=O)CS(C)(=O)=O + [H] (hydrogen atom),80.5
N-H,C=CC[N]S(=O)(=O)CS(C)(=O)=O + [H] (hydrogen atom),105.1
C-H,C=CCNS(=O)(=O)[CH]S(C)(=O)=O + [H] (hydrogen atom),101.5
C-H,[CH2]S(=O)(=O)CS(=O)(=O)NCC=C + [H] (hydrogen atom),104.9

## C=CCNS(=O)(=O)C[N+](=O)[O-]

bond,radicals formed,bond dissociation enthalpy (kcal/mol)
C-C,[CH]=C (vinyl radical) + [CH2]NS(=O)(=O)C[N+](=O)[O-],96.6
C-N,[CH2]C=C (allyl radical) + [NH]S(=O)(=O)C[N+](=O)[O-],79.2
N-S,C=CC[NH] + O=[N+]([O-])C[S](=O)=O,79.5
C-S,C=CCN[S](=O)=O + [CH2][N+](=O)[O-],67.8
C-H,[CH]=CCNS(=O)(=O)C[N+](=O)[O-] + [H] (hydrogen atom),111.7
C-H,C=[C]CNS(=O)(=O)C[N+](=O)[O-] + [H] (hydrogen atom),109.4
C-H,C=C[CH]NS(=O)(=O)C[N+](=O)[O-] + [H] (hydrogen atom),81.7
N-H,C=CC[N]S(=O)(=O)C[N+](=O)[O-] + [H] (hydrogen atom),105.1
C-H,C=CCNS(=O)(=O)[CH][N+](=O)[O-] + [H] (hydrogen atom),101.4
C-N,[CH2]S(=O)(=O)NCC=C + O=[N+][O-],56.8